Calculated positions (Å), a relaxed molecule. Atoms in the order of the SMILES, hydrogens last

C=C(C)CS:

Bonds of each atom but hydrogen, with their lengths:
C1: C2 1.336, H6 1.081, H7 1.080
C2: C1 1.336, C3 1.498, C4 1.497
C3: C2 1.498, H8 1.091, H9 1.089, H10 1.090
C4: C2 1.497, S5 1.823, H11 1.091, H12 1.086
S5: C4 1.823, H13 1.337

Double bond: C1=C2

Angles: C1–C2–C3 123°, C1–C2–C4 120°, C3–C2–C4 117°, C2–C4–S5 113°

atom x y z
C1 -0.776 1.297 0.582
C2 -0.327 0.120 0.138
C3 -0.346 -1.124 0.972
C4 0.226 -0.005 -1.248
S5 2.020 -0.329 -1.277
H6 -0.757 2.177 -0.046
H7 -1.172 1.405 1.581
H8 -0.988 -1.878 0.515
H9 -0.714 -0.920 1.976
H10 0.654 -1.552 1.044
H11 -0.205 -0.865 -1.762
H12 0.015 0.883 -1.837
H13 2.370 0.791 -0.636